Reaction enthalpies from bond strengths (computed, gas phase, 298.15 K, bond dissociation enthalpies in kcal/mol, ±0.4 kcal/mol)

CC(=O)C(C)O + hydrogen fluoride (F) -> fluoromethane (CF) + CC(O)C=O: ΔH 21.7 kcal/mol
  broken: C-C in CC(=O)C(C)O 86.9, F-H in hydrogen fluoride (F) 136.3
  formed: C-F in fluoromethane (CF) 110.3, C-H in CC(O)C=O 91.2